Reaction enthalpies from bond strengths, computed (gas phase, 298.15 K, bond dissociation enthalpies in kcal/mol, ±0.5 kcal/mol):

COC(=O)CCCCN(C)C + hydrogen chloride (Cl) -> COC(=O)Cl + CCCCN(C)C
Broken: C-C in COC(=O)CCCCN(C)C 94.7, Cl-H in hydrogen chloride (Cl) 103.0
Formed: C-Cl in COC(=O)Cl 86.0, C-H in CCCCN(C)C 101.2
ΔH = 197.7 - 187.2 = 10.5 kcal/mol